Computed conformers of c1ccc(SC/N=N/[C@@H]2CCCC[C@@H]3SCC[C@@H]3C2)cc1 (isolated molecules, atoms numbered as in the SMILES, hydrogens last, ±0.4 kJ/mol)

conformer	shape	relative energy (kJ/mol)
1	C3-C4-S5-C6 129°; C4-S5-C6-N7 -62°; S5-C6-N7-N8 107°; N7-N8-C9-C10 -144°	0.00
2	C3-C4-S5-C6 -53°; C4-S5-C6-N7 -60°; S5-C6-N7-N8 110°; N7-N8-C9-C10 -134°	0.21
3	C3-C4-S5-C6 -54°; C4-S5-C6-N7 -60°; S5-C6-N7-N8 112°; N7-N8-C9-C10 -130°	0.44
4	C3-C4-S5-C6 -120°; C4-S5-C6-N7 67°; S5-C6-N7-N8 -108°; N7-N8-C9-C10 -115°	2.27
5	C3-C4-S5-C6 -124°; C4-S5-C6-N7 61°; S5-C6-N7-N8 -109°; N7-N8-C9-C10 -122°	7.28